**Calculated heats of reaction (isolated molecules, 298.15 K, ±3 kJ/mol)**

| reaction | reaction enthalpy (kJ/mol) | Gibbs energy of reaction (kJ/mol) | log10 K |
| --- | --- | --- | --- |
| C=CCNc1ccc(OC)cc1 ⇌ C=CC=Nc1ccc(OC)cc1 + hydrogen, [H][H] | 71.7 | 36.9 | -6.5 |
| propene, C=CC + C=Nc1ccc(OC)cc1 ⇌ C=CC=Nc1ccc(OC)cc1 + methane, C | -47.5 | -38.6 | 6.8 |
| COc1ccc(N=CC(C)Br)cc1 ⇌ C=CC=Nc1ccc(OC)cc1 + hydrogen bromide, Br | 64.4 | 19.3 | -3.4 |
| C=CC=Nc1ccc(OCCl)cc1 + hydrogen chloride, Cl ⇌ C=CC=Nc1ccc(OC)cc1 + chlorine, ClCl | 126.4 | 123.3 | -21.6 |
| COc1ccc(N=CC(C)Cl)cc1 ⇌ C=CC=Nc1ccc(OC)cc1 + hydrogen chloride, Cl | 54.2 | 10.3 | -1.8 |
| C=CC=Nc1ccc(OC)c(Cl)c1 + hydrogen chloride, Cl ⇌ C=CC=Nc1ccc(OC)cc1 + chlorine, ClCl | 115.9 | 113.7 | -19.9 |
| ethylene, C=C + CC=Nc1ccc(OC)cc1 ⇌ C=CC=Nc1ccc(OC)cc1 + methane, C | -33.0 | -27.6 | 4.8 |
| COc1ccc(N=CC(C)O)cc1 ⇌ C=CC=Nc1ccc(OC)cc1 + water, O | 44.4 | -2.7 | 0.5 |